# Computed conformers (isolated molecules, atoms numbered as in the SMILES, hydrogens last, from a machine-learned potential, ±0.4 kJ/mol)

## O=C(O)N1C[C@@H](S)CC1=O

conformer,shape,relative energy (kJ/mol)
1,O1-C2-O3-H11 -179°; O1-C2-N4-C5 2°; C5-C6-S7-H15 61°; hydrogen bond O3-H···O10 1.71 Å,0.0
2,O1-C2-O3-H11 179°; O1-C2-N4-C5 0°; C5-C6-S7-H15 -59°; hydrogen bond O3-H···O10 1.71 Å,0.0
3,O1-C2-O3-H11 -179°; O1-C2-N4-C5 2°; C5-C6-S7-H15 -68°; hydrogen bond O3-H···O10 1.71 Å,0.2
4,O1-C2-O3-H11 179°; O1-C2-N4-C5 -2°; C5-C6-S7-H15 56°; hydrogen bond O3-H···O10 1.71 Å,0.5
5,O1-C2-O3-H11 -179°; O1-C2-N4-C5 1°; C5-C6-S7-H15 -171°; hydrogen bond O3-H···O10 1.71 Å,1.3

## O=C1C[C@@H](Br)CN1C1CC1

conformer,shape,relative energy (kJ/mol)
1,C6-N7-C8-C9 65°,0.0
2,C6-N7-C8-C9 -137°,1.4
3,C6-N7-C8-C9 -62°,3.6
4,C6-N7-C8-C9 59°,4.1
5,C6-N7-C8-C9 155°,11.4

## O=C1C[C@@H](Br)CN1CO

conformer,shape,relative energy (kJ/mol)
1,C6-N7-C8-O9 -84°; N7-C8-O9-H17 -73°,0.0
2,C6-N7-C8-O9 82°; N7-C8-O9-H17 72°,0.6
3,C6-N7-C8-O9 65°; N7-C8-O9-H17 67°,2.7
4,C6-N7-C8-O9 -77°; N7-C8-O9-H17 -74°,4.0
5,C6-N7-C8-O9 -93°; N7-C8-O9-H17 -71°,4.2

## O=C1C[C@@H](Br)CN1Cl

conformer,shape,relative energy (kJ/mol)
1,differs in other angles,0.0
2,differs in other angles,1.8